Calculated conformers (gas phase, atoms numbered as in the SMILES, hydrogens last, ±0.4 kJ/mol)

**c1cc2cc(Sc3ncncn3)ccc2nn1**

conformer,shape,relative energy (kJ/mol)
1,C4-C5-S6-C7 -117°; C5-S6-C7-N8 -177°,0.0
2,C4-C5-S6-C7 -114°; C5-S6-C7-N8 -179°,0.0

**c1cc2cc3c(cc2[nH]1)NCC3**

conformer,shape,relative energy (kJ/mol)
1,differs in other angles,0.0
2,differs in other angles,8.6